Calculated enthalpies of isomers (gas phase, 298.15 K):

**C3H10N4O (±1.5 kJ/mol)**

isomer	relative enthalpy (kJ/mol)
C[C@@]1(NN)O[C@H]1NN	341.3
CN(C)NC(=O)NN	193.5
NN[C@@]1(N)NCCO1	169.1
NCNC(=O)C(N)N	14.4
NCNC(=O)NCN	0.0

**C14H18O4S (±3 kJ/mol)**

isomer	relative enthalpy (kJ/mol)
C#C[C@@]1(C(=O)OCCC)SCCC[C@H]1C(=C)C(=O)O	175.4
CCc1ccc(C(=O)[C@@H]2CCOC2)c(S(C)(=O)=O)c1	105.8
COC(=O)OC(=O)CC(C)(C)c1ccccc1SC	0.0

**C6H10BrP (±1.5 kJ/mol)**

isomer	relative enthalpy (kJ/mol)
CP(C)[C@@H]1[C@@H]2[C@H](Br)[C@@H]21	130.4
C#CC[C@@H](Br)P(C)C	66.1
C=C(Br)/C=C/P(C)C	0.0

**C7H9NO (±0.8 kJ/mol)**

isomer	relative enthalpy (kJ/mol)
C[C@@H]1N[C@@H]1c1ccco1	3.7
C[C@@H]1N[C@H]1c1ccco1	0.0

**C7H9NO (±0.8 kJ/mol)**

isomer	relative enthalpy (kJ/mol)
C#C/C=C/[C@@H](C=O)CN	5.7
C#C/C=C\[C@@H](C=O)CN	0.0

**C6H10O2S (±0.8 kJ/mol)**

isomer	relative enthalpy (kJ/mol)
CS[C@@H]1COC(=O)[C@@H]1C	3.3
CS[C@@H]1COC(=O)[C@H]1C	0.0

**C11H11ClO4S (±1.1 kJ/mol)**

isomer	relative enthalpy (kJ/mol)
CS(=O)(=O)/C(O)=C\C(=O)Cc1ccc(Cl)cc1	28.2
CS(=O)(=O)/C(O)=C/C(=O)Cc1ccc(Cl)cc1	0.0

**C10H13N (±0.9 kJ/mol)**

isomer	relative enthalpy (kJ/mol)
C#C/C=C/C=C\C=C/N(C)C	25.2
C#C/C=C/C=C/C=C\N(C)C	18.2
C#C/C=C/C=C\C=C\N(C)C	4.3
C#C/C=C/C=C/C=C/N(C)C	0.0